Calculated geometry (gas phase, Å, at the energy minimum)

36
C14H20N2
H 2.7547 0.3259 -2.1563
H 1.4508 2.5820 -1.5675
H 0.7660 -1.1821 -1.6729
H -0.8640 2.6765 -1.0873
H -1.7236 -0.9091 -1.7374
C -1.1731 -1.1998 -0.8386
H 2.6372 -1.8501 -0.5933
C -1.0004 1.6160 -0.8715
C 1.4875 1.6491 -0.9991
C 2.8236 0.9504 -1.2598
H 0.5806 -1.8176 0.8464
H 3.3189 0.7634 0.8087
C -2.7502 -1.8398 1.0014
H -4.0655 -2.3513 2.6239
N -1.2047 1.4790 0.5663
C 2.4997 -1.1300 0.2200
H 3.5767 1.7101 -1.4765
H -2.7295 1.5313 2.6801
H 2.9069 -1.6006 1.1175
C 3.3154 0.1212 -0.0773
H 0.8219 -0.1133 1.1440
C 0.2465 -0.6181 -0.8922
H -2.7803 -2.8301 0.5657
H 0.1571 0.8315 -2.4521
H 4.3531 -0.1728 -0.2497
C -2.7292 0.5635 2.1872
H -1.0984 -2.2881 -0.8705
C -3.4686 -1.5797 2.1571
H 1.4346 1.9325 0.0562
H -1.8950 1.2941 -1.4134
C 0.2320 0.8555 -1.3589
C -1.9725 -0.8521 0.3978
C 1.0014 -0.9056 0.4146
H -1.4806 2.3402 1.0089
N -3.4608 -0.3856 2.7574
C -1.9680 0.4036 1.0212
SMILES: c1cc2c(cn1)NC[C@H]1CCCCC[C@H]1C2